Enthalpies of isomers (calculated, gas phase, 298.15 K)

C5H6BF3O2 (±0.9 kJ/mol)

isomer: ΔH relative to the lowest isomer listed (kJ/mol)
C=C(/C=C/B(O)O)C(F)(F)F: 0.0
C=C(/C=C\B(O)O)C(F)(F)F: 14.2

C4H8NOPS (±0.8 kJ/mol)

C[S@@](=O)C[P@@H]CC#N: 0.0
C[S@@](=O)C[P@H]CC#N: 3.2

C5H7ClN4O2S (±1 kJ/mol)

NS(=O)(=O)[C@@H]1Cc2nn[nH]c2[C@H]1Cl: 0.0
NS(=O)(=O)[C@@H]1Cc2nn[nH]c2[C@@H]1Cl: 7.1

C9H16OS (±0.9 kJ/mol)

C=C(CO/C=C\C(C)C)SC: 0.0
C=C(CO/C=C/C(C)C)SC: 2.1

C10H17NO (±2 kJ/mol)

C=C[C@@H]1CC(=O)N(C(C)(C)C)C1: 0.0
C1C[C@@H]2CC[C@@H]3OCN[C@@H]3[C@H]2C1: 23.9
CC(=O)N[C@@H]1CC[C@H]1C1CCC1: 90.4
C=C(C)C/N=C(\CC(=C)C)OC: 150.2

C8H15NO3S (±1 kJ/mol)

CC(C)(C)O[C@@H]1SN(C=O)C[C@H]1O: 0.0
CC(C)(C)O[C@@H]1SN(C=O)C[C@@H]1O: 1.4